Relaxed molecules, calculated positions (Å). Atoms in the order of the SMILES, hydrogens last

**COc1ccc(CC(=O)O[C@H](C)C[SiH3])cc1**

Bonds of each atom but hydrogen, with their lengths:
C1: O2 1.414, H17 1.091, H18 1.091, H19 1.084
O2: C1 1.414, C3 1.360
C3: O2 1.360, C4 1.391, C16 1.397
C4: C3 1.391, C5 1.394, H20 1.078
C5: C4 1.394, C6 1.388, H21 1.082
C6: C5 1.388, C7 1.508, C15 1.398
C7: C6 1.508, C8 1.508, H22 1.089, H23 1.088
C8: C7 1.508, O9 1.205, O10 1.344
O9: C8 1.205
O10: C8 1.344, C11 1.451
C11: O10 1.451, C12 1.512, C13 1.523, H24 1.090
C12: C11 1.512, H25 1.088, H26 1.088, H27 1.088
C13: C11 1.523, Si14 1.881, H28 1.093, H29 1.091
Si14: C13 1.881, H30 1.478, H31 1.479, H32 1.473
C15: C6 1.398, C16 1.383, H33 1.082
C16: C3 1.397, C15 1.383, H34 1.080

Angles: C1–O2–C3 117°, O2–C3–C4 124°, O2–C3–C16 116°, C4–C3–C16 120°, C3–C4–C5 119°, C4–C5–C6 121°, C5–C6–C7 121°, C5–C6–C15 118°, C7–C6–C15 120°, C6–C7–C8 110°, C7–C8–O9 125°, C7–C8–O10 111°, O9–C8–O10 124°, C8–O10–C11 116°, O10–C11–C12 106°, O10–C11–C13 111°, C12–C11–C13 113°, C11–C13–Si14 116°, C6–C15–C16 121°, C3–C16–C15 120°

atom x y z
C1 -3.654 -3.198 -0.342
O2 -2.674 -2.951 -1.331
C3 -1.474 -2.477 -0.902
C4 -1.151 -2.241 0.430
C5 0.113 -1.747 0.750
C6 1.059 -1.490 -0.232
C7 2.399 -0.889 0.112
C8 2.378 0.597 -0.146
O9 2.854 1.138 -1.112
O10 1.722 1.247 0.831
C11 1.583 2.682 0.664
C12 1.286 3.224 2.044
C13 0.496 2.999 -0.355
Si14 -1.077 1.974 -0.233
C15 0.720 -1.739 -1.565
C16 -0.530 -2.226 -1.901
H17 -3.906 -2.285 0.200
H18 -3.318 -3.957 0.366
H19 -4.529 -3.559 -0.871
H20 -1.861 -2.428 1.219
H21 0.353 -1.552 1.787
H22 2.631 -1.064 1.162
H23 3.187 -1.314 -0.507
H24 2.543 3.055 0.307
H25 2.078 2.950 2.738
H26 0.344 2.830 2.420
H27 1.218 4.309 2.003
H28 0.232 4.055 -0.259
H29 0.892 2.867 -1.363
H30 -2.135 2.670 -0.996
H31 -1.534 1.840 1.167
H32 -0.887 0.632 -0.810
H33 1.442 -1.537 -2.345
H34 -0.800 -2.418 -2.929

**NCc1cccnc1**

Bonds of each atom but hydrogen, with their lengths:
N1: C2 1.461, H9 1.012, H10 1.012
C2: N1 1.461, C3 1.504, H11 1.091, H12 1.096
C3: C2 1.504, C4 1.393, C8 1.391
C4: C3 1.393, C5 1.386, H13 1.080
C5: C4 1.386, C6 1.392, H14 1.080
C6: C5 1.392, N7 1.333, H15 1.082
N7: C6 1.333, C8 1.336
C8: C3 1.391, N7 1.336, H16 1.084

Angles: N1–C2–C3 111°, C2–C3–C4 121°, C2–C3–C8 121°, C4–C3–C8 118°, C3–C4–C5 119°, C4–C5–C6 119°, C5–C6–N7 123°, C6–N7–C8 117°, C3–C8–N7 124°

atom x y z
N1 -0.358 -1.430 -1.981
C2 0.660 -0.490 -1.518
C3 0.274 0.094 -0.187
C4 -0.187 -0.710 0.853
C5 -0.515 -0.117 2.062
C6 -0.376 1.262 2.191
N7 0.054 2.052 1.207
C8 0.365 1.462 0.049
H9 -0.065 -1.867 -2.845
H10 -1.221 -0.939 -2.177
H11 1.593 -1.046 -1.411
H12 0.858 0.332 -2.215
H13 -0.293 -1.774 0.701
H14 -0.873 -0.705 2.894
H15 -0.625 1.754 3.122
H16 0.707 2.120 -0.742

**CC(=O)N[C@H]1O[C@H]1O**

Bonds of each atom but hydrogen, with their lengths:
C1: C2 1.506, H9 1.086, H10 1.089, H11 1.088
C2: C1 1.506, O3 1.214, N4 1.370
O3: C2 1.214
N4: C2 1.370, C5 1.403, H12 1.004
C5: N4 1.403, O6 1.447, C7 1.450, H13 1.079
O6: C5 1.447, C7 1.416
C7: C5 1.450, O6 1.416, O8 1.381, H14 1.084
O8: C7 1.381, H15 0.959

Angles: C1–C2–O3 123°, C1–C2–N4 115°, O3–C2–N4 122°, C2–N4–C5 122°, N4–C5–O6 117°, N4–C5–C7 119°, O6–C5–C7 59°, C5–O6–C7 61°, C5–C7–O6 61°, C5–C7–O8 116°, O6–C7–O8 117°

atom x y z
C1 -0.347 -0.781 -2.454
C2 -0.939 -0.254 -1.173
O3 -2.126 -0.036 -1.044
N4 -0.037 -0.013 -0.170
C5 -0.445 0.458 1.087
O6 -0.245 -0.419 2.221
C7 0.567 0.733 2.088
O8 1.875 0.534 1.691
H9 -0.912 -1.658 -2.757
H10 -0.468 -0.023 -3.227
H11 0.707 -1.036 -2.367
H12 0.931 -0.254 -0.285
H13 -1.399 0.962 1.065
H14 0.433 1.478 2.864
H15 2.401 0.308 2.460

**C=CCC/N=C(\CC(=C)C)OC**

Bonds of each atom but hydrogen, with their lengths:
C1: C2 1.333, H13 1.082, H14 1.081
C2: C1 1.333, C3 1.495, H15 1.086
C3: C2 1.495, C4 1.528, H16 1.090, H17 1.091
C4: C3 1.528, N5 1.451, H18 1.092, H19 1.093
N5: C4 1.451, C6 1.265
C6: N5 1.265, C7 1.511, O11 1.354
C7: C6 1.511, C8 1.509, H20 1.090, H21 1.089
C8: C7 1.509, C9 1.335, C10 1.499
C9: C8 1.335, H22 1.081, H23 1.081
C10: C8 1.499, H24 1.090, H25 1.088, H26 1.092
O11: C6 1.354, C12 1.425
C12: O11 1.425, H27 1.085, H28 1.088, H29 1.088

Angles: C1–C2–C3 124°, C2–C3–C4 112°, C3–C4–N5 110°, C4–N5–C6 120°, N5–C6–C7 129°, N5–C6–O11 120°, C7–C6–O11 110°, C6–C7–C8 112°, C7–C8–C9 121°, C7–C8–C10 116°, C9–C8–C10 123°, C6–O11–C12 115°

atom x y z
C1 1.448 -3.384 0.945
C2 0.953 -2.486 1.796
C3 -0.026 -1.420 1.420
C4 0.574 -0.024 1.580
N5 -0.426 0.984 1.282
C6 -0.354 1.633 0.198
C7 0.673 1.545 -0.907
C8 0.449 0.344 -1.792
C9 1.402 -0.573 -1.973
C10 -0.895 0.249 -2.448
O11 -1.310 2.536 -0.123
C12 -2.375 2.659 0.816
H13 1.140 -3.395 -0.092
H14 2.163 -4.130 1.261
H15 1.287 -2.499 2.829
H16 -0.338 -1.554 0.384
H17 -0.917 -1.480 2.047
H18 0.886 0.113 2.617
H19 1.469 0.047 0.957
H20 0.586 2.456 -1.499
H21 1.675 1.512 -0.481
H22 2.361 -0.495 -1.481
H23 1.241 -1.423 -2.622
H24 -1.098 1.141 -3.041
H25 -0.954 -0.624 -3.094
H26 -1.687 0.183 -1.699
H27 -3.042 3.406 0.399
H28 -1.997 2.975 1.786
H29 -2.887 1.707 0.938

**O=C(CCO)O/N=C\OC(F)(F)F**

Bonds of each atom but hydrogen, with their lengths:
O1: C2 1.195
C2: O1 1.195, C3 1.502, O6 1.372
C3: C2 1.502, C4 1.519, H14 1.091, H15 1.091
C4: C3 1.519, O5 1.411, H16 1.088, H17 1.093
O5: C4 1.411, H18 0.961
O6: C2 1.372, N7 1.403
N7: O6 1.403, C8 1.266
C8: N7 1.266, O9 1.364, H19 1.080
O9: C8 1.364, C10 1.361
C10: O9 1.361, F11 1.330, F12 1.311, F13 1.329
F11: C10 1.330
F12: C10 1.311
F13: C10 1.329

Angles: O1–C2–C3 126°, O1–C2–O6 124°, C3–C2–O6 109°, C2–C3–C4 111°, C3–C4–O5 112°, C2–O6–N7 112°, O6–N7–C8 110°, N7–C8–O9 123°, C8–O9–C10 115°, O9–C10–F11 111°, O9–C10–F12 108°, O9–C10–F13 112°, F11–C10–F12 109°, F11–C10–F13 107°, F12–C10–F13 109°

atom x y z
O1 -1.106 1.250 -1.500
C2 -0.919 0.329 -0.762
C3 -1.838 -0.839 -0.542
C4 -2.976 -0.841 -1.548
O5 -3.808 0.291 -1.413
O6 0.190 0.184 0.033
N7 1.047 1.291 -0.053
C8 2.093 1.084 0.630
O9 2.325 -0.070 1.319
C10 3.481 -0.100 2.036
F11 3.501 0.848 2.968
F12 3.561 -1.275 2.613
F13 4.545 0.081 1.261
H14 -2.231 -0.766 0.473
H15 -1.255 -1.759 -0.596
H16 -3.605 -1.711 -1.374
H17 -2.573 -0.912 -2.562
H18 -3.269 1.052 -1.646
H19 2.842 1.861 0.665

**C=C(C)[C@H](O)/C=C\C(=O)SC**

Bonds of each atom but hydrogen, with their lengths:
C1: C2 1.334, H12 1.081, H13 1.082
C2: C1 1.334, C3 1.498, C4 1.504
C3: C2 1.498, H14 1.088, H15 1.088, H16 1.092
C4: C2 1.504, O5 1.419, C6 1.517, H17 1.094
O5: C4 1.419, H18 0.965
C6: C4 1.517, C7 1.340, H19 1.083
C7: C6 1.340, C8 1.475, H20 1.083
C8: C7 1.475, O9 1.218, S10 1.763
O9: C8 1.218
S10: C8 1.763, C11 1.796
C11: S10 1.796, H21 1.087, H22 1.086, H23 1.085

Angles: C1–C2–C3 123°, C1–C2–C4 120°, C3–C2–C4 116°, C2–C4–O5 108°, C2–C4–C6 110°, O5–C4–C6 111°, C4–C6–C7 126°, C6–C7–C8 124°, C7–C8–O9 125°, C7–C8–S10 113°, O9–C8–S10 122°, C8–S10–C11 99°

atom x y z
C1 3.067 0.146 1.266
C2 2.107 0.962 0.829
C3 2.127 2.443 1.050
C4 0.916 0.411 0.095
O5 0.693 1.215 -1.053
C6 -0.301 0.392 1.001
C7 -1.476 -0.194 0.732
C8 -1.777 -0.908 -0.523
O9 -1.111 -0.853 -1.541
S10 -3.242 -1.883 -0.413
C11 -3.249 -2.553 -2.079
H12 3.912 0.522 1.826
H13 3.029 -0.918 1.073
H14 2.995 2.737 1.636
H15 2.147 2.963 0.094
H16 1.227 2.777 1.570
H17 1.131 -0.618 -0.207
H18 0.055 0.720 -1.582
H19 -0.199 0.878 1.964
H20 -2.269 -0.176 1.469
H21 -4.150 -3.154 -2.169
H22 -3.263 -1.743 -2.802
H23 -2.370 -3.169 -2.237

**CP(C)C[C@H](CC=O)c1ccc(C(F)(F)F)cc1**

Bonds of each atom but hydrogen, with their lengths:
C1: P2 1.839, H19 1.091, H20 1.089, H21 1.091
P2: C1 1.839, C3 1.837, C4 1.851
C3: P2 1.837, H22 1.091, H23 1.089, H24 1.089
C4: P2 1.851, C5 1.537, H25 1.091, H26 1.096
C5: C4 1.537, C6 1.527, C9 1.508, H27 1.092
C6: C5 1.527, C7 1.505, H28 1.095, H29 1.094
C7: C6 1.505, O8 1.206, H30 1.105
O8: C7 1.206
C9: C5 1.508, C10 1.394, C18 1.396
C10: C9 1.394, C11 1.389, H31 1.081
C11: C10 1.389, C12 1.390, H32 1.081
C12: C11 1.390, C13 1.499, C17 1.391
C13: C12 1.499, F14 1.337, F15 1.341, F16 1.337
F14: C13 1.337
F15: C13 1.341
F16: C13 1.337
C17: C12 1.391, C18 1.388, H33 1.080
C18: C9 1.396, C17 1.388, H34 1.083

Angles: C1–P2–C3 98°, C1–P2–C4 102°, C3–P2–C4 98°, P2–C4–C5 114°, C4–C5–C6 111°, C4–C5–C9 111°, C6–C5–C9 112°, C5–C6–C7 114°, C6–C7–O8 125°, C5–C9–C10 120°, C5–C9–C18 121°, C10–C9–C18 119°, C9–C10–C11 121°, C10–C11–C12 120°, C11–C12–C13 120°, C11–C12–C17 120°, C13–C12–C17 120°, C12–C13–F14 112°, C12–C13–F15 112°, C12–C13–F16 112°, F14–C13–F15 107°, F14–C13–F16 107°, F15–C13–F16 107°, C12–C17–C18 120°, C9–C18–C17 121°

atom x y z
C1 0.785 1.407 -1.849
P2 2.182 0.737 -0.858
C3 3.304 0.301 -2.246
C4 1.586 -0.974 -0.479
C5 0.810 -1.091 0.842
C6 0.461 -2.545 1.150
C7 1.641 -3.388 1.554
O8 2.763 -2.971 1.704
C9 -0.420 -0.218 0.825
C10 -0.456 0.960 1.570
C11 -1.556 1.807 1.513
C12 -2.639 1.477 0.707
C13 -3.803 2.417 0.612
F14 -4.059 3.012 1.782
F15 -3.578 3.395 -0.277
F16 -4.923 1.795 0.229
C17 -2.623 0.303 -0.038
C18 -1.518 -0.535 0.024
H19 1.125 2.313 -2.352
H20 -0.051 1.674 -1.205
H21 0.444 0.695 -2.602
H22 2.808 -0.328 -2.987
H23 4.178 -0.223 -1.861
H24 3.645 1.214 -2.732
H25 2.480 -1.596 -0.408
H26 0.980 -1.354 -1.309
H27 1.466 -0.733 1.638
H28 -0.262 -2.609 1.970
H29 -0.019 -3.036 0.298
H30 1.415 -4.455 1.732
H31 0.390 1.221 2.190
H32 -1.572 2.719 2.094
H33 -3.468 0.048 -0.661
H34 -1.513 -1.440 -0.570

**CC/C=C/[C@H]1C[C@@H]1S**

Bonds of each atom but hydrogen, with their lengths:
C1: C2 1.527, H9 1.090, H10 1.091, H11 1.089
C2: C1 1.527, C3 1.496, H12 1.091, H13 1.092
C3: C2 1.496, C4 1.334, H14 1.086
C4: C3 1.334, C5 1.479, H15 1.087
C5: C4 1.479, C6 1.498, C7 1.512, H16 1.082
C6: C5 1.498, C7 1.504, H17 1.080, H18 1.079
C7: C5 1.512, C6 1.504, S8 1.778, H19 1.081
S8: C7 1.778, H20 1.338

Angles: C1–C2–C3 112°, C2–C3–C4 124°, C3–C4–C5 126°, C4–C5–C6 122°, C4–C5–C7 119°, C6–C5–C7 60°, C5–C6–C7 60°, C5–C7–C6 60°, C5–C7–S8 121°, C6–C7–S8 117°

atom x y z
C1 -2.060 1.302 1.941
C2 -0.561 1.529 1.762
C3 0.092 0.409 1.016
C4 0.708 0.545 -0.159
C5 1.323 -0.547 -0.945
C6 0.954 -1.983 -0.728
C7 0.479 -1.275 -1.967
S8 1.177 -1.812 -3.511
H9 -2.558 1.234 0.974
H10 -2.249 0.373 2.480
H11 -2.517 2.114 2.504
H12 -0.385 2.467 1.233
H13 -0.097 1.627 2.746
H14 0.037 -0.574 1.475
H15 0.767 1.536 -0.601
H16 2.342 -0.375 -1.267
H17 1.735 -2.719 -0.849
H18 0.209 -2.220 0.015
H19 -0.570 -1.014 -1.993
H20 1.177 -0.623 -4.125